Calculated reaction thermochemistry (gas phase, 298.15 K, ±0.6 kcal/mol)

reaction	type	reaction enthalpy (kcal/mol)	Gibbs energy of reaction (kcal/mol)
N#CC=CCOCCCO = C=CCOCC=CC#N + water, O	reverse of the addition of water to the C=C bond	10.0	-1.8